## Reaction enthalpies from bond strengths, computed (isolated molecules, 298.15 K, bond dissociation enthalpies in kcal/mol, ±0.5 kcal/mol)

CN=C(CC=O)OC + CCl (chloromethane) -> COC (dimethyl ether) + CN=C(Cl)CC=O
Broken: O-C in CN=C(CC=O)OC 94.9, C-Cl in CCl (chloromethane) 83.6
Formed: O-C in COC (dimethyl ether) 83.5, C-Cl in CN=C(Cl)CC=O 85.8
ΔH = 178.5 - 169.3 = 9.2 kcal/mol

COc1nnno1 + F (hydrogen fluoride) -> CF (fluoromethane) + Oc1nnno1
Broken: C-O in COc1nnno1 74.8, F-H in F (hydrogen fluoride) 136.3
Formed: C-F in CF (fluoromethane) 110.3, O-H in Oc1nnno1 95.9
ΔH = 211.1 - 206.2 = 4.9 kcal/mol

CNC(Sc1ccccc1)N(C)c1cnnnc1 + CCl (chloromethane) -> C (methane) + CNC(Sc1ccccc1Cl)N(C)c1cnnnc1
Broken: H-C in CNC(Sc1ccccc1)N(C)c1cnnnc1 112.1, C-Cl in CCl (chloromethane) 83.6
Formed: H-C in C (methane) 104.7, C-Cl in CNC(Sc1ccccc1Cl)N(C)c1cnnnc1 94.8
ΔH = 195.7 - 199.5 = -3.8 kcal/mol

CC(C)CNC(=O)CC=O + O (water) -> CC(C)CNC(=O)CC(=O)O + [H][H] (hydrogen)
Broken: C-H in CC(C)CNC(=O)CC=O 90.0, O-H in O (water) 118.6
Formed: C-O in CC(C)CNC(=O)CC(=O)O 110.1, H-H in [H][H] (hydrogen) 104.1
ΔH = 208.6 - 214.2 = -5.6 kcal/mol

C#Cc1cncc(N(C)C)c1 + ClCl (chlorine) -> CN(C)c1cncc(Cl)c1 + C#CCl (chloroacetylene)
Broken: C-C in C#Cc1cncc(N(C)C)c1 139.4, Cl-Cl in ClCl (chlorine) 57.8
Formed: C-Cl in CN(C)c1cncc(Cl)c1 96.5, C-Cl in C#CCl (chloroacetylene) 109.6
ΔH = 197.2 - 206.1 = -8.9 kcal/mol